Enthalpies of isomers of C9H18NOP (calculated, gas phase, 298.15 K, machine-learned potential, ±0.2 kcal/mol)

isomer: relative enthalpy (kcal/mol)
- C=C[C@H](N/C=C\CCO)P(C)C: 0.0
- C=C[C@H](N/C=C/CCO)P(C)C: 1.0